Bond strengths, calculated (gas phase, 298.15 K, ±2 kJ/mol)

CSC#CCc1ccc(C#N)cc1

bond: radicals formed | bond dissociation enthalpy (kJ/mol)
C-S: [CH3] + N#Cc1ccc(CC#C[S])cc1 | 266
C-H: CSC#C[CH]c1ccc(C#N)cc1 + [H] | 318
C-C: [CH2]C#CSC + N#Cc1cc[c]cc1 | 370
C-H: [CH2]SC#CCc1ccc(C#N)cc1 + [H] | 401
C-C: [C]#CSC + [CH2]c1ccc(C#N)cc1 | 411
C-S: C[S] + [C]#CCc1ccc(C#N)cc1 | 449
C-H: CSC#CCc1[c]cc(C#N)cc1 + [H] | 475
C-H: CSC#CCc1c[c]c(C#N)cc1 + [H] | 479
C-C: CSC#CCc1cc[c]cc1 + [C]#N | 560

CSc1cccc2ccc(S(C)(=O)=O)cc12

C-S: [CH3] + CS(=O)(=O)c1ccc2cccc([S])c2c1 | 278
C-S: CSc1cccc2ccc([S](=O)=O)cc12 + [CH3] | 301
C-S: CSc1cccc2cc[c]cc12 + C[S](=O)=O | 349
C-S: C[S] + CS(=O)(=O)c1ccc2ccc[c]c2c1 | 363
C-H: [CH2]Sc1cccc2ccc(S(C)(=O)=O)cc12 + [H] | 395
C-H: [CH2]S(=O)(=O)c1ccc2cccc(SC)c2c1 + [H] | 436
C-H: CSc1c[c]cc2ccc(S(C)(=O)=O)cc12 + [H] | 472
C-H: CSc1cccc2[c]cc(S(C)(=O)=O)cc12 + [H] | 474
C-H: CSc1[c]ccc2ccc(S(C)(=O)=O)cc12 + [H] | 475
C-H: CSc1cc[c]c2ccc(S(C)(=O)=O)cc12 + [H] | 475
C-H: CSc1cccc2ccc(S(C)(=O)=O)[c]c12 + [H] | 477
C-H: CSc1cccc2c[c]c(S(C)(=O)=O)cc12 + [H] | 480

CSc1ccc2ccc(C(F)(F)F)cc2n1

C-S: [CH3] + FC(F)(F)c1ccc2ccc([S])nc2c1 | 319
C-S: C[S] + FC(F)(F)c1ccc2cc[c]nc2c1 | 357
C-H: [CH2]Sc1ccc2ccc(C(F)(F)F)cc2n1 + [H] | 397
C-C: CSc1ccc2cc[c]cc2n1 + F[C](F)F | 462
C-H: CSc1c[c]c2ccc(C(F)(F)F)cc2n1 + [H] | 472
C-H: CSc1ccc2[c]cc(C(F)(F)F)cc2n1 + [H] | 474
C-H: CSc1[c]cc2ccc(C(F)(F)F)cc2n1 + [H] | 476
C-H: CSc1ccc2c[c]c(C(F)(F)F)cc2n1 + [H] | 480
C-H: CSc1ccc2ccc(C(F)(F)F)[c]c2n1 + [H] | 487
C-F: CSc1ccc2ccc([C](F)F)cc2n1 + [F] | 495

CC#CNC(=S)NOC(F)(F)F

N-O: CC#CNC([NH])=S + [O]C(F)(F)F | 226
C-O: CC#CNC(=S)N[O] + F[C](F)F | 282
C-N: CC#C[NH] + FC(F)(F)ON[C]=S | 297
C-N: CC#CN[C]=S + [NH]OC(F)(F)F | 321
N-H: CC#CNC(=S)[N]OC(F)(F)F + [H] | 354
N-H: CC#C[N]C(=S)NOC(F)(F)F + [H] | 373
C-H: [CH2]C#CNC(=S)NOC(F)(F)F + [H] | 377
C-N: [C]#CC + [NH]C(=S)NOC(F)(F)F | 463
C-C: [CH3] + [C]#CNC(=S)NOC(F)(F)F | 485
C-F: CC#CNC(=S)NO[C](F)F + [F] | 539